## Geometry, calculated (gas phase, Å, at the energy minimum)

19
C6H9F2NO
C 2.469 -0.492 0.381
H -0.411 2.128 -0.941
O -3.145 -0.232 -2.021
C 0.178 1.251 -0.680
H -0.707 -0.964 1.727
C 1.287 -0.898 1.178
H -2.428 1.345 -0.145
C 0.006 -0.499 1.058
H -1.668 -1.403 -1.308
H -2.482 -0.102 0.871
F 3.403 -1.480 0.441
H 1.505 -1.603 1.967
F 3.074 0.629 0.896
H 0.407 0.710 -1.603
C -2.297 -0.498 -1.207
N -0.578 0.459 0.268
C -1.994 0.357 0.008
H 2.278 -0.292 -0.669
H 1.105 1.586 -0.221

Structure: CN(/C=C\C(F)F)CC=O

35
C10H15F3N2O5
C 0.972 -3.373 -1.953
O -1.593 -2.238 0.486
C 0.363 3.751 3.769
H -1.710 1.696 0.577
C -0.961 -2.942 -0.506
O 0.097 -3.285 -3.068
H 1.929 1.904 1.007
F 1.692 3.672 3.606
N 0.351 1.178 -1.096
C -1.007 2.523 0.600
H -1.832 -3.580 -3.569
C 0.342 -0.041 -0.499
O -0.301 3.720 2.611
H 1.092 -2.543 0.043
H -1.177 -4.713 -2.335
H 0.659 1.234 -2.049
C -0.055 2.559 1.799
O 0.212 -0.172 0.720
H 1.028 -4.408 -1.598
H -1.047 -1.474 0.731
C 1.156 2.651 0.852
F 0.090 4.892 4.379
H -0.922 -4.004 -0.226
H -0.076 1.667 2.414
C -1.204 -3.674 -2.691
O -1.736 -2.844 -1.701
H 1.596 3.646 0.845
H -1.536 3.466 0.482
C 0.210 2.413 -0.356
H 0.247 3.205 -1.098
N 0.499 -1.107 -1.340
H 0.183 -1.003 -2.291
F 0.024 2.750 4.590
H 1.955 -3.056 -2.294
C 0.458 -2.469 -0.840

Structure: O=C(N[C@@H]1COCO[C@@H]1O)N[C@H]1C[C@H](OC(F)(F)F)C1

28
C9H15NO3
H -3.405 -0.873 1.659
C 0.498 -1.720 -1.363
O -1.398 0.656 1.189
H 3.153 -0.809 -1.102
H 0.306 0.356 -0.870
H -3.002 -0.994 -0.052
H 3.589 1.331 -2.210
H 0.421 -1.535 -2.434
O -3.067 2.013 0.491
H -4.487 -0.130 0.449
H 1.477 -0.115 2.535
C 1.526 0.286 1.523
H 1.241 -2.511 -1.209
N -0.824 -2.051 -0.837
O 1.063 -0.765 0.695
H -1.114 -2.956 -1.182
H 1.333 2.489 1.516
C 1.015 -0.460 -0.696
C -0.553 1.736 1.283
C 0.759 1.576 1.436
H 2.576 0.500 1.302
H -0.749 -2.125 0.171
C 2.611 1.090 -1.820
C 2.363 -0.076 -1.226
H -1.034 2.699 1.210
H 1.831 1.832 -1.932
C -2.675 0.914 0.771
C -3.458 -0.355 0.704

Structure: C=C[C@@H](CN)OC/C=C\OC(C)=O

20
C6H11BrF2
Br -1.122 -0.552 2.030
H -1.476 0.676 -1.569
C 1.835 -0.265 0.590
C 3.009 -0.954 -0.044
H -3.814 1.068 -0.884
H 0.338 -1.453 -0.417
F 4.116 -0.799 0.729
C -3.024 1.074 -0.135
C 0.579 -0.399 -0.258
H 1.683 -0.704 1.575
H -0.394 1.321 0.608
C -0.636 0.297 0.323
F 3.292 -0.394 -1.255
H 0.762 0.041 -1.241
H -2.745 2.112 0.050
C -1.827 0.271 -0.615
H 2.102 0.785 0.725
H 2.860 -2.022 -0.205
H -2.109 -0.768 -0.796
H -3.428 0.664 0.788

Structure: CC[C@@H](Br)CCC(F)F

25
C12H9F3O
H -1.936 -3.228 1.061
H -0.237 1.257 0.725
H 0.500 3.043 -0.783
C -1.863 -2.329 1.646
H -2.940 -2.799 3.566
F 3.389 1.740 -1.530
C -2.060 -0.833 3.279
H 1.340 0.319 -3.142
H -2.233 -0.222 4.145
C -0.537 -0.762 0.071
O -1.366 -0.247 2.269
C -2.390 -2.106 2.954
C -0.315 -1.679 -0.961
C 0.815 0.018 -2.246
C 0.356 -1.288 -2.110
C 1.114 2.349 -1.354
H -0.667 -2.696 -0.863
H 0.522 -2.003 -2.903
F 2.643 2.192 0.440
C -1.249 -1.170 1.273
C -0.070 0.546 -0.072
C 0.604 0.940 -1.224
H 1.113 2.672 -2.394
C 2.528 2.509 -0.854
F 2.939 3.777 -0.990

Structure: FC(F)(F)Cc1cccc(-c2ccco2)c1